Calculated conformers (gas phase, atoms numbered as in the SMILES, hydrogens last, ±0.4 kJ/mol):

**CCCc1ccccc1OC(=O)c1cncc(C(C)=O)c1**

| conformer | shape | relative energy (kJ/mol) |
| --- | --- | --- |
| 1 | C1-C2-C3-C4 179°; C2-C3-C4-C5 96°; C8-C9-O10-C11 -73°; C9-O10-C11-O12 1°; O10-C11-C13-C14 -178° | 0.00 |
| 2 | C1-C2-C3-C4 -63°; C2-C3-C4-C5 102°; C8-C9-O10-C11 -68°; C9-O10-C11-O12 2°; O10-C11-C13-C14 -177° | 0.31 |
| 3 | C1-C2-C3-C4 -63°; C2-C3-C4-C5 104°; C8-C9-O10-C11 93°; C9-O10-C11-O12 -2°; O10-C11-C13-C14 -4° | 0.33 |
| 4 | C1-C2-C3-C4 -63°; C2-C3-C4-C5 104°; C8-C9-O10-C11 99°; C9-O10-C11-O12 -2°; O10-C11-C13-C14 -2° | 1.29 |
| 5 | C1-C2-C3-C4 178°; C2-C3-C4-C5 101°; C8-C9-O10-C11 83°; C9-O10-C11-O12 -2°; O10-C11-C13-C14 -7° | 1.48 |

**C=C/C=C(/C(=O)C=C)c1ccc(C(F)(F)F)cc1**

| conformer | shape | relative energy (kJ/mol) |
| --- | --- | --- |
| 1 | C1-C2-C3-C4 180°; C3-C4-C5-O6 -1°; C4-C5-C7-C8 180°; C3-C4-C9-C10 91°; C11-C12-C13-F14 34° | 0.00 |
| 2 | C1-C2-C3-C4 -179°; C3-C4-C5-O6 158°; C4-C5-C7-C8 172°; C3-C4-C9-C10 61°; C11-C12-C13-F14 -70° | 0.61 |
| 3 | C1-C2-C3-C4 178°; C3-C4-C5-O6 -141°; C4-C5-C7-C8 27°; C3-C4-C9-C10 122°; C11-C12-C13-F14 83° | 2.69 |
| 4 | C1-C2-C3-C4 176°; C3-C4-C5-O6 153°; C4-C5-C7-C8 -35°; C3-C4-C9-C10 -51°; C11-C12-C13-F14 39° | 3.82 |
| 5 | C1-C2-C3-C4 177°; C3-C4-C5-O6 -32°; C4-C5-C7-C8 -20°; C3-C4-C9-C10 -52°; C11-C12-C13-F14 80° | 4.48 |